Computed bonds broken and formed (gas phase, 298.15 K, bond dissociation enthalpies in kcal/mol, from a machine-learned potential, ±0.5 kcal/mol)

NC(=O)COC(=O)C(N)Br + C (methane) → CN (methylamine) + NC(=O)COC(=O)CBr
Broken: N-C in NC(=O)COC(=O)C(N)Br 87.1, C-H in C (methane) 104.7
Formed: N-C in CN (methylamine) 84.2, C-H in NC(=O)COC(=O)CBr 94.1
ΔH = 191.8 - 178.3 = 13.5 kcal/mol

CCN1CC(N)CC1=O + Cl (hydrogen chloride) → NC1CC(=O)N(Cl)C1 + CC (ethane)
Broken: N-C in CCN1CC(N)CC1=O 94.4, Cl-H in Cl (hydrogen chloride) 103.0
Formed: N-Cl in NC1CC(=O)N(Cl)C1 63.5, C-H in CC (ethane) 101.0
ΔH = 197.4 - 164.5 = 32.9 kcal/mol